Electron affinities of radicals, calculated (isolated molecules, 298.15 K, from a machine-learned potential, ±2 kJ/mol)

radical: anion; electron affinity (kJ/mol)
CC(=O)c1cnc([N]C(=O)C2CCCN2)n1[Si](C)(C)C: CC(=O)c1cnc([N-]C(=O)C2CCCN2)n1[Si](C)(C)C; 314
[CH2]C(=O)CC(=O)C=CCOC(C)=O: [CH2-]C(=O)CC(=O)C=CCOC(C)=O; 236
CC(=O)[CH]C(=O)C=CCOC(C)=O: CC(=O)[CH-]C(=O)C=CCOC(C)=O; 298
[CH2]C(=O)OCC=CC(=O)CC(C)=O: [CH2-]C(=O)OCC=CC(=O)CC(C)=O; 213
[O]C(=O)c1cncc(Br)c1: O=C([O-])c1cncc(Br)c1; 395
[O]NC1CCOCCCC1C(F)(F)F: [O-]NC1CCOCCCC1C(F)(F)F; 92
O[N]C1CCOCCCC1C(F)(F)F: O[N-]C1CCOCCCC1C(F)(F)F; 81